## Vibrations (computed, isolated molecules, harmonic)

### CN(C)[C@@H]1CCS[C@@]2(O)CCNC[C@@]12NC(=O)c1nnno1, C12H20N6O3S

Frequencies (harmonic, cm-1): 26, 37, 53, 79, 88, 119, 120, 158, 181, 193, 201, 221, 240, 256, 272, 275, 307, 317, 333, 363, 369, 396, 410, 415, 442, 472, 485, 495, 517, 550, 566, 588, 603, 627, 656, 683, 699, 708, 710, 777, 793, 807, 810, 837, 871, 896, 914, 926, 936, 970, 984, 987, 1002, 1038, 1046, 1061, 1070, 1080, 1089, 1100, 1116, 1122, 1131, 1157, 1167, 1174, 1181, 1205, 1225, 1235, 1250, 1260, 1270, 1296, 1327, 1334, 1352, 1358, 1364, 1380, 1387, 1401, 1420, 1425, 1445, 1462, 1477, 1481, 1491, 1492, 1498, 1500, 1504, 1516, 1517, 1526, 1538, 1546, 1583, 1761, 2972, 2975, 2984, 2990, 3041, 3056, 3064, 3082, 3090, 3104, 3108, 3112, 3116, 3123, 3130, 3158, 3172, 3495, 3552, 3581
Zero-point energy: 909.2 kJ/mol
Entropy at 298.15 K (vibrations below 60 cm^-1 counted as 60): 596.4 J/(mol K)
Rotational constants (GHz): 0.453, 0.206, 0.175

### CN(C)[C@@H]1CCS[C@]2(O)CCNC[C@@]12NC(=O)c1nnno1, C12H20N6O3S

Frequencies (harmonic, cm-1): 26, 39, 58, 86, 89, 115, 136, 167, 176, 197, 199, 232, 240, 255, 262, 271, 280, 299, 306, 312, 315, 336, 353, 364, 397, 416, 442, 462, 480, 496, 527, 537, 588, 624, 642, 687, 695, 707, 721, 743, 760, 806, 815, 824, 859, 876, 898, 917, 937, 963, 984, 994, 1024, 1029, 1044, 1048, 1059, 1083, 1086, 1098, 1113, 1130, 1133, 1148, 1180, 1183, 1192, 1196, 1227, 1234, 1259, 1275, 1285, 1321, 1334, 1347, 1351, 1361, 1374, 1380, 1385, 1397, 1406, 1419, 1421, 1451, 1471, 1477, 1479, 1479, 1489, 1495, 1496, 1499, 1506, 1527, 1541, 1545, 1587, 1766, 2976, 2980, 3031, 3041, 3048, 3056, 3062, 3065, 3068, 3076, 3084, 3093, 3106, 3113, 3114, 3120, 3166, 3493, 3546, 3808
Zero-point energy: 904.9 kJ/mol
Entropy at 298.15 K (vibrations below 60 cm^-1 counted as 60): 605.7 J/(mol K)
Rotational constants (GHz): 0.360, 0.218, 0.207

### CP(C)c1nonc1C(F)(F)C(C)(C)[C@@H](CCl)CS(N)(=O)=O, C11H19ClF2N3O3PS

Frequencies (harmonic, cm-1): 26, 38, 52, 58, 61, 79, 89, 113, 118, 129, 140, 189, 194, 200, 206, 210, 217, 224, 240, 251, 264, 273, 280, 288, 296, 322, 340, 356, 378, 390, 400, 416, 435, 455, 476, 486, 524, 542, 572, 607, 634, 641, 673, 690, 736, 752, 759, 778, 831, 838, 875, 885, 895, 907, 919, 928, 939, 962, 969, 976, 1008, 1034, 1043, 1050, 1088, 1097, 1110, 1122, 1177, 1187, 1194, 1216, 1224, 1262, 1272, 1308, 1318, 1320, 1333, 1371, 1384, 1396, 1410, 1414, 1436, 1461, 1464, 1468, 1469, 1476, 1483, 1491, 1494, 1507, 1513, 1530, 1572, 1591, 3034, 3041, 3053, 3065, 3066, 3076, 3116, 3125, 3129, 3131, 3135, 3138, 3139, 3145, 3146, 3153, 3178, 3527, 3643
Zero-point energy: 824.5 kJ/mol
Entropy at 298.15 K (vibrations below 60 cm^-1 counted as 60): 686.6 J/(mol K)
Rotational constants (GHz): 0.277, 0.218, 0.168

### O=N[C@@H](C[SiH3])CC(=O)O, C4H9NO3Si

Frequencies (harmonic, cm-1): 44, 63, 70, 94, 165, 198, 230, 264, 337, 388, 454, 522, 526, 600, 634, 670, 714, 752, 832, 874, 914, 931, 947, 960, 980, 1018, 1139, 1158, 1179, 1206, 1268, 1274, 1314, 1370, 1436, 1452, 1469, 1598, 1808, 2252, 2252, 2278, 3022, 3060, 3063, 3079, 3110, 3765
Zero-point energy: 345.3 kJ/mol
Entropy at 298.15 K (vibrations below 60 cm^-1 counted as 60): 430.7 J/(mol K)
Rotational constants (GHz): 1.416, 1.140, 0.712

### CS(=O)(=O)CC(=O)/C=C/CBr, C6H9BrO3S

Frequencies (harmonic, cm-1): 29, 34, 62, 70, 136, 155, 180, 203, 255, 279, 285, 349, 386, 450, 497, 521, 542, 619, 642, 727, 794, 850, 866, 920, 923, 981, 991, 994, 1092, 1108, 1170, 1190, 1233, 1238, 1304, 1324, 1339, 1360, 1381, 1451, 1458, 1463, 1486, 1688, 1722, 3066, 3087, 3106, 3156, 3172, 3175, 3178, 3185, 3196
Zero-point energy: 389.2 kJ/mol
Entropy at 298.15 K (vibrations below 60 cm^-1 counted as 60): 479.1 J/(mol K)
Rotational constants (GHz): 1.463, 0.252, 0.232

### CS(=O)(=O)CC(=O)/C=C\CBr, C6H9BrO3S

Frequencies (harmonic, cm-1): 21, 32, 44, 60, 125, 182, 188, 204, 237, 270, 325, 358, 408, 453, 461, 502, 572, 656, 721, 728, 773, 834, 858, 906, 931, 980, 988, 1006, 1052, 1085, 1170, 1189, 1214, 1231, 1253, 1276, 1359, 1383, 1444, 1448, 1459, 1463, 1492, 1671, 1734, 3065, 3081, 3112, 3157, 3166, 3172, 3183, 3194, 3213
Zero-point energy: 389.3 kJ/mol
Entropy at 298.15 K (vibrations below 60 cm^-1 counted as 60): 478.0 J/(mol K)
Rotational constants (GHz): 2.461, 0.209, 0.206